# Enthalpies of isomers of C12H11N3O, computed (isolated molecules, 298.15 K, ±0.03 eV)

isomer: ΔH relative to the lowest isomer listed (eV)
CN(c1cccc(C=O)c1)c1cnccn1: 1.309
O=C(Nc1ccccc1)Nc1ccncc1: 0.000
O/N=C/c1ccncc1Cc1ccccn1: 2.312
O=C(c1ccc2c(c1)NCC2)c1c[nH]cn1: 0.587
NC(=O)c1ncc(Cc2ccccc2)cn1: 0.143